## Computed isomers (isolated molecules, 298.15 K, from a machine-learned potential, ±1.3 kJ/mol)

### C16H18O

isomer: enthalpy above the lowest of these (kJ/mol)
CC(C)(C)c1ccc(/C=C\c2ccccc2)o1: 14
CC(C)(C)c1ccc(/C=C/c2ccccc2)o1: 0

### C13H20F3NO5S2

COC(=O)[C@@]1(S)SCCC[C@@H]1[C@H](C)[C@@](C)(C[N+](=O)[O-])OC(F)(F)F: 4
COC(=O)[C@@]1(S)SCCC[C@@H]1[C@H](C)[C@](C)(C[N+](=O)[O-])OC(F)(F)F: 21
COC(=O)[C@@]1(S)SCCC[C@@H]1[C@@H](C)[C@@](C)(C[N+](=O)[O-])OC(F)(F)F: 0
COC(=O)[C@@]1(S)SCCC[C@@H]1[C@@H](C)[C@](C)(C[N+](=O)[O-])OC(F)(F)F: 7